A distorted molecule, calculated positions (Å) and forces (eV/Å, ±0.009). Atoms in the order of the SMILES, hydrogens last

## NC(=O)[C@@H]1N[C@@H]1[N+](=O)[O-]

Energy above the relaxed shape: 6.23 eV

atom  x (Å)  y (Å)  z (Å)  Fx (eV/Å)  Fy (eV/Å)  Fz (eV/Å)
N1    1.58   -0.05  -1.29  -1.76      -0.12      -4.38
C2    1.42   0.61   -0.01  -1.49      -5.27      -5.75
O3    2.17   1.47   0.23   1.03       2.84       2.56
C4    0.46   -0.30  0.76   3.48       5.82       7.54
N5    -0.27  -1.31  0.31   -3.53      -5.81      3.44
C6    -1.06  -0.18  0.91   12.71      -0.33      -23.27
N7    -1.59  0.53   -0.24  -5.14      1.16       -1.24
O8    -1.36  0.17   -1.38  1.26       -0.04      0.29
O9    -2.56  1.33   -0.06  2.18       -0.84      1.16
H10   2.07   0.58   -2.11  -1.60      -2.04      3.12
H11   0.70   -0.76  -1.84  3.36       3.15       2.76
H12   0.87   -0.23  1.95   -0.73      -0.69      -3.11
H13   -0.39  -1.98  1.23   0.83       1.06       -3.33
H14   -1.42  -0.13  1.63   -10.61     1.10       20.22

Bond to hydrogen, length, relaxed length, force on H away from its neighbour:
N1–H10 1.14 1.00 -4.04
N1–H11 1.26 1.00 -5.34
C4–H12 1.26 1.08 -3.21
N5–H13 1.14 1.02 -3.38
C6–H14 0.81 1.08 22.85